## Heats of reaction (computed, isolated molecules, 298.15 K, from a machine-learned potential, ±3 kJ/mol)

reaction: heat of reaction (kJ/mol)
C#Cc1ccc2nc([N+](=O)[O-])[nH]c2c1 + nitric acid, O[N+](=O)[O-] → C#Cc1cc([N+](=O)[O-])c2nc([N+](=O)[O-])[nH]c2c1 + water, O: -94
C#Cc1ccc2nc[nH]c2c1 + chlorine, ClCl → C#Cc1cc2[nH]cnc2cc1Cl + hydrogen chloride, Cl: -115
C#Cc1nc2ccc(Br)cc2[nH]1 + methane, C → acetylene, C#C + Cc1nc2ccc(Br)cc2[nH]1: 13
C#Cc1nc2ccc(C#N)cc2[nH]1 + water, O → C#Cc1nc2ccc(C(N)=O)cc2[nH]1: -75
C#Cc1nc2ccc(C(C)(C)C)cc2[nH]1 + chlorine, ClCl → C#Cc1nc2c(Cl)cc(C(C)(C)C)cc2[nH]1 + hydrogen chloride, Cl: -119
C#Cc1nc2ccc(C(F)(F)F)cc2[nH]1 + hydrogen, [H][H] → C=Cc1nc2ccc(C(F)(F)F)cc2[nH]1: -189